Computed positions (Å), a relaxed molecule. Atoms in no particular order

23
C6H13NO2S
N -0.953 0.348 -0.691
O 2.826 -1.416 1.167
H 2.383 -0.215 -1.173
C 1.501 -0.018 -0.562
H -1.903 1.933 0.272
H -2.134 0.686 -2.429
H -0.893 2.434 -1.099
C 0.375 -0.920 1.854
H -3.023 0.274 -0.950
H -2.116 -0.978 -1.806
O 0.979 -2.525 -0.083
H -0.658 -0.900 1.540
H 0.133 -0.940 -1.894
C -0.971 1.733 -0.254
S 1.511 -1.375 0.592
C -2.117 0.071 -1.517
C 0.821 -0.670 3.081
H 0.433 0.770 -2.238
H -0.152 1.930 0.435
H 0.134 -0.435 3.881
H 1.685 0.890 0.010
C 0.259 0.038 -1.432
H 1.879 -0.714 3.297

Bonds of each atom but hydrogen, with their lengths:
N1: C14 1.452, C16 1.454, C22 1.454
O2: S15 1.436
C4: H3 1.091, S15 1.781, H21 1.089, C22 1.517
C8: H12 1.080, S15 1.758, C17 1.329
O11: S15 1.436
C14: N1 1.452, H5 1.089, H7 1.101, H19 1.088
S15: O2 1.436, C4 1.781, C8 1.758, O11 1.436
C16: N1 1.454, H6 1.100, H9 1.088, H10 1.088
C17: C8 1.329, H20 1.080, H23 1.081
C22: N1 1.454, C4 1.517, H13 1.089, H18 1.103

Double bonds: O2=S15, C8=C17, O11=S15

SMILES: C=CS(=O)(=O)CCN(C)C

Atoms in the order of the SMILES: C17, C8, S15, O11, O2, C4, C22, N1, C16, C14